# Enthalpies of homolysis, computed (isolated molecules, 298.15 K, machine-learned potential, ±1.9 kJ/mol)

## O=CC(=O)CC(=O)c1ccc(C(F)(F)F)cc1

{"bond": "C-C", "radicals_formed": "[CH]=O + O=[C]CC(=O)c1ccc(C(F)(F)F)cc1", "enthalpy_of_homolysis_kj_per_mol": 307.6}
{"bond": "C-C", "radicals_formed": "O=[C]C=O + [CH2]C(=O)c1ccc(C(F)(F)F)cc1", "enthalpy_of_homolysis_kj_per_mol": 320.3}
{"bond": "C-C", "radicals_formed": "[CH2]C(=O)C=O + O=[C]c1ccc(C(F)(F)F)cc1", "enthalpy_of_homolysis_kj_per_mol": 319.0}
{"bond": "C-C", "radicals_formed": "O=[C]CC(=O)C=O + FC(F)(F)c1cc[c]cc1", "enthalpy_of_homolysis_kj_per_mol": 412.3}
{"bond": "C-C", "radicals_formed": "O=CC(=O)CC(=O)c1cc[c]cc1 + F[C](F)F", "enthalpy_of_homolysis_kj_per_mol": 457.7}
{"bond": "C-F", "radicals_formed": "O=CC(=O)CC(=O)c1ccc([C](F)F)cc1 + [F]", "enthalpy_of_homolysis_kj_per_mol": 487.5}
{"bond": "C-H", "radicals_formed": "O=[C]C(=O)CC(=O)c1ccc(C(F)(F)F)cc1 + [H]", "enthalpy_of_homolysis_kj_per_mol": 365.0}
{"bond": "C-H", "radicals_formed": "O=CC(=O)[CH]C(=O)c1ccc(C(F)(F)F)cc1 + [H]", "enthalpy_of_homolysis_kj_per_mol": 394.0}
{"bond": "C-H", "radicals_formed": "O=CC(=O)CC(=O)c1[c]cc(C(F)(F)F)cc1 + [H]", "enthalpy_of_homolysis_kj_per_mol": 470.9}
{"bond": "C-H", "radicals_formed": "O=CC(=O)CC(=O)c1c[c]c(C(F)(F)F)cc1 + [H]", "enthalpy_of_homolysis_kj_per_mol": 478.5}

## O=CCC(=O)C1CC1

{"bond": "C-C", "radicals_formed": "[CH]=O + [CH2]C(=O)C1CC1", "enthalpy_of_homolysis_kj_per_mol": 318.3}
{"bond": "C-C", "radicals_formed": "[CH2]C=O + O=[C]C1CC1", "enthalpy_of_homolysis_kj_per_mol": 317.4}
{"bond": "C-C", "radicals_formed": "O=[C]CC=O + [CH]1CC1", "enthalpy_of_homolysis_kj_per_mol": 403.2}
{"bond": "C-H", "radicals_formed": "O=[C]CC(=O)C1CC1 + [H]", "enthalpy_of_homolysis_kj_per_mol": 373.5}
{"bond": "C-H", "radicals_formed": "O=C[CH]C(=O)C1CC1 + [H]", "enthalpy_of_homolysis_kj_per_mol": 373.9}
{"bond": "C-H", "radicals_formed": "O=CCC(=O)[C]1CC1 + [H]", "enthalpy_of_homolysis_kj_per_mol": 439.2}
{"bond": "C-H", "radicals_formed": "O=CCC(=O)C1[CH]C1 + [H]", "enthalpy_of_homolysis_kj_per_mol": 458.6}

## O=CCC(=O)CCl

{"bond": "C-C", "radicals_formed": "[CH]=O + [CH2]C(=O)CCl", "enthalpy_of_homolysis_kj_per_mol": 318.2}
{"bond": "C-C", "radicals_formed": "[CH2]C=O + O=[C]CCl", "enthalpy_of_homolysis_kj_per_mol": 317.4}
{"bond": "C-C", "radicals_formed": "O=[C]CC=O + [CH2]Cl", "enthalpy_of_homolysis_kj_per_mol": 338.8}
{"bond": "C-Cl", "radicals_formed": "[CH2]C(=O)CC=O + [Cl]", "enthalpy_of_homolysis_kj_per_mol": 319.2}
{"bond": "C-H", "radicals_formed": "O=[C]CC(=O)CCl + [H]", "enthalpy_of_homolysis_kj_per_mol": 375.1}
{"bond": "C-H", "radicals_formed": "O=C[CH]C(=O)CCl + [H]", "enthalpy_of_homolysis_kj_per_mol": 380.0}
{"bond": "C-H", "radicals_formed": "O=CCC(=O)[CH]Cl + [H]", "enthalpy_of_homolysis_kj_per_mol": 377.2}